**Computed proton affinities of CC1CC(CC(=O)O)NCC1N (isolated molecules, 298.15 K, from a machine-learned potential, ±0.5 kcal/mol)**

| ion formed | atom | proton affinity (kcal/mol) |
| --- | --- | --- |
| CC1CC(CC(=O)O)[NH2+]CC1N | N | 232.7 |
| CC1CC(CC(=O)O)NCC1[NH3+] | N | 230.7 |